Relaxed molecules, calculated positions (Å). Atoms in the order of the SMILES, hydrogens last

| atom | x (Å) | y (Å) | z (Å) |
| --- | --- | --- | --- |
| C1 | -1.494 | 0.466 | 2.939 |
| C2 | -0.391 | 0.463 | 2.453 |
| C3 | 0.932 | 0.454 | 1.832 |
| C4 | 0.913 | -0.104 | 0.393 |
| C5 | 0.547 | -1.564 | 0.446 |
| C6 | -0.331 | -2.163 | -0.358 |
| C7 | -1.019 | -1.448 | -1.480 |
| C8 | -0.297 | -0.154 | -1.821 |
| C9 | -0.026 | 0.658 | -0.553 |
| C10 | 0.516 | 2.018 | -0.932 |
| F11 | -0.312 | 2.660 | -1.767 |
| F12 | 0.686 | 2.824 | 0.126 |
| F13 | 1.705 | 1.933 | -1.548 |
| H14 | -2.458 | 0.472 | 3.383 |
| H15 | 1.598 | -0.171 | 2.429 |
| H16 | 1.341 | 1.461 | 1.847 |
| H17 | 1.936 | -0.015 | 0.013 |
| H18 | 1.028 | -2.139 | 1.229 |
| H19 | -0.557 | -3.210 | -0.206 |
| H20 | -1.060 | -2.092 | -2.359 |
| H21 | -2.058 | -1.241 | -1.204 |
| H22 | -0.883 | 0.435 | -2.524 |
| H23 | 0.656 | -0.387 | -2.300 |
| H24 | -0.972 | 0.844 | -0.038 |

SMILES: C#CC[C@H]1C=CCC[C@@H]1C(F)(F)F


| atom | x (Å) | y (Å) | z (Å) |
| --- | --- | --- | --- |
| N1 | 2.640 | -5.522 | -1.104 |
| C2 | 2.245 | -4.452 | -0.900 |
| C3 | 1.750 | -3.129 | -0.649 |
| C4 | 2.586 | -2.167 | -0.081 |
| C5 | 2.101 | -0.891 | 0.159 |
| C6 | 0.779 | -0.568 | -0.152 |
| C7 | 0.285 | 0.790 | 0.138 |
| O8 | 1.247 | 1.682 | 0.338 |
| C9 | -1.035 | 1.121 | 0.224 |
| C10 | -1.434 | 2.470 | 0.526 |
| O11 | -0.622 | 3.385 | 0.723 |
| C12 | -2.907 | 2.789 | 0.610 |
| O13 | -3.129 | 4.135 | 0.905 |
| C14 | -0.047 | -1.535 | -0.730 |
| C15 | 0.432 | -2.809 | -0.980 |
| H16 | 3.605 | -2.424 | 0.169 |
| H17 | 2.741 | -0.139 | 0.595 |
| H18 | 0.798 | 2.540 | 0.539 |
| H19 | -1.797 | 0.369 | 0.093 |
| H20 | -3.351 | 2.145 | 1.376 |
| H21 | -3.368 | 2.521 | -0.346 |
| H22 | -2.253 | 4.534 | 0.991 |
| H23 | -1.062 | -1.290 | -1.007 |
| H24 | -0.204 | -3.556 | -1.433 |

SMILES: N#Cc1ccc(/C(O)=C/C(=O)CO)cc1


| atom | x (Å) | y (Å) | z (Å) |
| --- | --- | --- | --- |
| N1 | -2.482 | 1.656 | -0.073 |
| C2 | -2.239 | 0.853 | 0.726 |
| C3 | -2.010 | -0.077 | 1.787 |
| C4 | -1.066 | -1.025 | 1.818 |
| C5 | -0.051 | -1.321 | 0.778 |
| O6 | 0.886 | -2.045 | 0.992 |
| O7 | -0.321 | -0.725 | -0.391 |
| C8 | 0.706 | -0.817 | -1.382 |
| C9 | 1.608 | 0.385 | -1.297 |
| C10 | 1.108 | 1.697 | -0.898 |
| O11 | 1.868 | 0.878 | 0.010 |
| H12 | -2.667 | 0.039 | 2.639 |
| H13 | -0.975 | -1.645 | 2.697 |
| H14 | 1.271 | -1.734 | -1.234 |
| H15 | 0.199 | -0.843 | -2.344 |
| H16 | 2.477 | 0.334 | -1.944 |
| H17 | 1.625 | 2.582 | -1.241 |
| H18 | 0.063 | 1.809 | -0.644 |

SMILES: N#C/C=C\C(=O)OC[C@H]1CO1